**Geometry, calculated (gas phase, Å, at the energy minimum)**

**CC(=O)[C@@]1(C)CCC[C@@H](C(F)(F)F)CC[C@@H]1N[Si](C)(C)C, C15H28F3NOSi**

49
CC(=O)[C@@]1(C)CCC[C@@H](C(F)(F)F)CC[C@@H]1N[Si](C)(C)C
C -1.7691 1.9487 -0.5606
H -2.1502 -1.4552 4.8165
H 0.9182 -0.6340 4.5901
N -1.1985 -0.0431 1.3941
H 2.0106 0.4398 -0.7958
H -0.0750 -0.6779 -3.3667
C 0.4043 1.5799 -1.6902
H 1.4890 0.0392 3.0589
O 1.4093 1.9114 1.2258
H 0.6745 -0.1865 0.5742
H -0.2475 1.1540 -2.4557
C 1.9443 -0.0751 -2.8818
C -0.6907 -1.0959 -0.8032
H 1.9761 0.4489 -3.8378
H 2.5627 1.6910 -1.8529
C 0.4319 2.3351 0.6453
H -2.3168 1.2459 -1.1903
H -0.9597 3.7999 1.3413
H -0.1365 4.2626 -0.1373
H -1.1590 -1.8854 -0.2161
H -1.4580 -0.7506 -1.5031
F 1.5452 -1.6883 -5.1157
H 0.0622 -3.1907 3.3580
H -2.3096 2.0602 0.3769
C -2.3259 -0.9344 3.8742
H -2.6475 0.0806 4.1109
H 0.4737 2.6422 -1.9370
H -2.1799 -0.0102 1.1612
C 0.6181 -0.0684 3.7060
F 2.2438 -2.9353 -3.5026
C -0.0002 3.7686 0.8247
C 0.4603 -1.7559 -1.5854
H 1.3513 -1.8177 -0.9561
H 0.7475 4.2937 1.4106
C 1.7924 0.9280 -1.7435
C -0.3373 0.0078 0.2150
H 2.9015 -0.5890 -2.7716
H 0.5967 -2.6919 1.7587
H -1.0587 -3.2532 1.9970
C -0.2505 -2.6750 2.4480
H -1.7767 2.9098 -1.0732
F 0.1923 -3.0515 -4.1481
H 0.3276 0.9340 4.0224
C 0.8254 -1.1213 -2.9358
H 0.1553 -2.7848 -1.7751
Si -0.7832 -0.9195 2.8272
H -3.1484 -1.4415 3.3668
C -0.3399 1.4512 -0.3438
C 1.2049 -2.2001 -3.9244

Rotational constants (GHz): 0.404, 0.167, 0.137

**CC(=O)[C@@]1(C)CCC[C@H](C(F)(F)F)CC[C@H]1N[Si](C)(C)C, C15H28F3NOSi**

49
CC(=O)[C@@]1(C)CCC[C@H](C(F)(F)F)CC[C@H]1N[Si](C)(C)C
H 1.9255 1.1942 -0.9747
C -1.8126 -0.4012 -1.6420
H -3.3558 0.7000 -0.6157
H 2.4331 -2.8800 -2.6905
Si 2.5760 -1.0848 -0.9793
C 1.2259 3.2283 2.0630
F -5.2007 -1.0444 -0.3469
C -2.6041 -0.7756 0.7829
C 0.0015 1.1425 1.0605
H 1.8345 -1.3508 -3.3359
C 1.8509 -1.9883 -2.4502
F -4.5327 -0.7586 -2.3695
H -2.0778 -0.0212 2.7194
H 0.8257 -2.3109 -2.2557
H -1.7134 -1.4014 0.7402
H -1.8790 1.9900 0.4260
C 0.2550 0.2729 -0.2053
O 0.7328 3.0179 -0.2406
H -0.0118 0.4919 -2.3039
C -4.1314 -1.1460 -1.1517
H 0.5142 3.2371 2.8875
C -0.6495 0.5677 -1.4227
H 3.1060 -3.1898 0.2067
H 0.1154 -0.5692 2.3741
H 3.0834 -1.8283 1.3318
H -1.0051 1.5970 -1.4045
H 4.7547 0.0013 -0.5357
C -2.4116 0.3801 1.7613
H 1.6533 0.2526 2.1418
C -2.9699 -0.3230 -0.6421
H 1.5725 -2.5418 0.7700
H 4.2929 0.1855 -2.2292
F -3.8287 -2.4504 -1.2343
C 4.2991 -0.5070 -1.3860
H 1.4819 4.2439 1.7780
H -3.3896 0.8313 1.9469
H -3.3941 -1.4125 1.1803
C 0.5837 0.4099 2.2706
C 0.6748 2.5058 0.8591
H 4.9380 -1.3487 -1.6571
N 1.6778 0.3189 -0.5368
H -1.4310 -1.4263 -1.6418
C 2.5847 -2.2669 0.4669
H 0.4162 0.9550 3.1990
H -1.5016 2.2660 2.1003
H -2.2098 -0.2174 -2.6409
H 2.1197 2.7107 2.4132
C -1.4785 1.5031 1.3162
H 0.0592 -0.7591 0.0976

Rotational constants (GHz): 0.367, 0.183, 0.145